Computed conformers of C/N=C(/Cc1ccc(C#N)cc1)N(C)C (isolated molecules, atoms numbered as in the SMILES, hydrogens last, machine-learned potential, ±0.1 kcal/mol):

| conformer | shape | energy above the lowest (kcal/mol) |
| --- | --- | --- |
| 1 | N2-C3-C4-C5 -111°; C3-C4-C5-C6 47°; N2-C3-N13-C14 62° | 0.00 |
| 2 | N2-C3-C4-C5 91°; C3-C4-C5-C6 134°; N2-C3-N13-C14 -163° | 0.71 |
| 3 | N2-C3-C4-C5 2°; C3-C4-C5-C6 -83°; N2-C3-N13-C14 161° | 1.94 |